## Calculated proton affinities (isolated molecules, 298.15 K, machine-learned potential, ±0.5 kcal/mol)

### C=CCc1cncs1

ion formed: atom; proton affinity (kcal/mol)
C=CCc1c[nH+]cs1: N; 220.9

### C=Cc1cncs1

C=Cc1c[nH+]cs1: N; 218.0

### CC(=O)Oc1cncs1

CC(=O)Oc1c[nH+]cs1: N; 219.2
CC(=[OH+])Oc1cncs1: O; 189.4

### CCc1cncs1

CCc1c[nH+]cs1: N; 220.6

### CN(C)c1cncs1

CN(C)c1c[nH+]cs1: N; 226.3
C[NH+](C)c1cncs1: N; 213.6

### COC(=O)c1cncs1

COC(=O)c1c[nH+]cs1: N; 214.0
COC(=[OH+])c1cncs1: O; 196.1
C[OH+]C(=O)c1cncs1: O; 173.8